## Calculated geometry (isolated molecules, Å, at the energy minimum)

16
C5H7NO3
C -1.15 -1.09 -1.18
C -0.24 -0.42 -0.16
O 0.16 -1.05 0.80
O 1.61 0.60 2.22
C 1.58 1.75 1.56
H -0.67 -0.97 -2.16
H -0.35 1.37 -1.36
C 0.09 1.00 -0.44
H -2.06 -0.49 -1.23
H -1.88 -2.58 -0.03
N -1.47 -2.47 -0.95
O 2.16 2.73 1.97
C 0.83 1.86 0.27
H -0.62 -3.02 -0.93
H 0.93 2.86 -0.13
H 1.09 -0.09 1.75
SMILES: NCC(=O)/C=C\C(=O)O

29
C8H14F4NPS
P -0.51 -2.31 1.62
H -1.98 -1.00 3.13
F -0.81 1.98 -3.22
N 0.36 -0.19 -1.76
H 1.49 -0.57 0.00
H 0.90 -2.50 3.56
H -1.50 -1.08 -0.17
F 2.34 1.02 -2.02
H -2.00 -2.75 3.46
C 0.48 1.66 -3.24
F 1.16 2.77 -3.54
H 0.80 3.05 -1.11
C -0.61 -0.88 0.43
S -0.81 0.71 1.26
H -2.88 -2.11 2.07
H -1.02 2.83 0.35
C -1.98 -1.99 2.67
C -0.73 1.89 -0.11
C 0.94 1.08 -1.90
H 0.78 -1.97 -0.78
H -1.49 1.65 -0.85
C 0.82 -1.76 2.76
F 0.67 0.79 -4.23
H 0.63 -0.78 3.20
H 1.77 -1.74 2.24
H 0.55 -0.76 -2.57
C 0.60 -0.93 -0.51
C 0.65 2.03 -0.74
H 1.41 1.85 0.01
SMILES: CP(C)[C@@H]1CN[C@@](F)(C(F)(F)F)CCS1